Computed conformers (gas phase, atoms numbered as in the SMILES, hydrogens last, from a machine-learned potential, ±0.4 kJ/mol)

**NCO[C@@H](c1nccnn1)[C@H]1C[C@@H](B(O)O)CC[C@H]1O**

conformer: shape | energy above the lowest (kJ/mol)
1: H21-N1-C2-O3 51°; N1-C2-O3-C4 72°; C2-O3-C4-C5 80°; O3-C4-C5-N6 73°; O3-C4-C11-C12 62°; C4 on C11 equatorial; B14 on C13 equatorial; O20 on C19 axial | 0.00
2: H21-N1-C2-O3 61°; N1-C2-O3-C4 177°; C2-O3-C4-C5 68°; O3-C4-C5-N6 -150°; O3-C4-C11-C12 65°; C4 on C11 equatorial; B14 on C13 equatorial; O20 on C19 axial; hydrogen bond O20-H···N6 2.16 Å | 0.71
3: H21-N1-C2-O3 -59°; N1-C2-O3-C4 176°; C2-O3-C4-C5 75°; O3-C4-C5-N6 67°; O3-C4-C11-C12 61°; C4 on C11 equatorial; B14 on C13 equatorial; O20 on C19 axial | 1.86
4: H21-N1-C2-O3 -57°; N1-C2-O3-C4 -72°; C2-O3-C4-C5 100°; O3-C4-C5-N6 73°; O3-C4-C11-C12 63°; C4 on C11 equatorial; B14 on C13 equatorial; O20 on C19 axial | 9.50
5: H21-N1-C2-O3 -67°; N1-C2-O3-C4 101°; C2-O3-C4-C5 -64°; O3-C4-C5-N6 81°; O3-C4-C11-C12 50°; C4 on C11 equatorial; B14 on C13 equatorial; O20 on C19 axial | 24.33

**Cc1ccc([C@H]2C=C[C@H](C=O)C=C2)cc1**

1: C4-C5-C6-C7 118°; C8-C9-C10-O11 121° | 0.00
2: C4-C5-C6-C7 115°; C8-C9-C10-O11 -131° | 4.12